## Tautomers (calculated, gas phase, 298.15 K, ±0.7 kcal/mol)

| tautomer A | tautomer B | ΔH (A to B) (kcal/mol) | ΔG (A to B) (kcal/mol) |
| --- | --- | --- | --- |
| NC(=O)c1cc2ncc3nnnc3c2n[nH]1 | NC(=O)c1cc2ncc3nn[nH]c3c2nn1 | -24.0 | -23.7 |
| N=C(O)c1cc2ncc3n[nH]nc3c2nn1 | NC(=O)c1cc2ncc3nn[nH]c3c2nn1 | -14.0 | -14.6 |
| NC(=O)C1C=c2ncc3c(c2N=N1)N=NN=3 | NC(=O)c1cc2ncc3nn[nH]c3c2nn1 | -60.5 | -60.0 |
| N=C(O)c1cc2ncc3[nH]nnc3c2nn1 | NC(=O)c1cc2ncc3nn[nH]c3c2nn1 | -19.1 | -19.3 |
| C=C(O)Nc1cc2ccc(F)cc2o1 | CC(=O)Nc1cc2ccc(F)cc2o1 | -23.7 | -24.1 |
| C=C(O)N=C1Cc2ccc(F)cc2O1 | CC(=O)Nc1cc2ccc(F)cc2o1 | -24.8 | -25.5 |
| CC(O)=Nc1cc2ccc(F)cc2o1 | CC(=O)Nc1cc2ccc(F)cc2o1 | -7.5 | -8.2 |
| CC(=O)N=C1Cc2ccc(F)cc2O1 | CC(=O)Nc1cc2ccc(F)cc2o1 | -7.2 | -7.7 |